Computed enthalpies of isomers (gas phase, 298.15 K)

C8H13FO (±0.8 kJ/mol)

| isomer | enthalpy above the lowest of these (kJ/mol) |
| --- | --- |
| COC/C=C/[C@H]1C[C@@H]1CF | 0.0 |
| COC/C=C/[C@H]1C[C@H]1CF | 0.1 |
| COC/C=C\[C@H]1C[C@@H]1CF | 2.1 |
| COC/C=C\[C@H]1C[C@H]1CF | 6.9 |

C8H8BrNO2 (±2 kJ/mol)

| isomer | enthalpy above the lowest of these (kJ/mol) |
| --- | --- |
| O=C(N[C@H](O)Br)c1ccccc1 | 0.0 |
| O=C(NCO)c1cccc(Br)c1 | 12.0 |
| Nc1cc(O)ccc1[C@H](Br)C=O | 60.7 |
| Cc1ccc(N(Br)C(=O)O)cc1 | 76.3 |
| O=[N+]([O-])c1cccc(CCBr)c1 | 293.1 |
| O=[N+]([O-])C[C@H](Br)c1ccccc1 | 298.7 |

C5H10OSi (±0.7 kJ/mol)

| isomer | enthalpy above the lowest of these (kJ/mol) |
| --- | --- |
| OC/C=C/C=C/[SiH3] | 0.0 |
| OC/C=C/C=C\[SiH3] | 6.7 |
| OC/C=C\C=C\[SiH3] | 7.5 |
| OC/C=C\C=C/[SiH3] | 14.9 |

C4H9FN2O (±0.8 kJ/mol)

| isomer | enthalpy above the lowest of these (kJ/mol) |
| --- | --- |
| N[C@H]1[C@@H](F)C[C@@]1(N)O | 0.0 |
| N[C@H]1[C@H](F)C[C@]1(N)O | 0.1 |
| N[C@H]1[C@H](F)C[C@@]1(N)O | 3.1 |
| N[C@H]1[C@@H](F)C[C@]1(N)O | 5.5 |

C14H14O3 (±1.1 kJ/mol)

| isomer | enthalpy above the lowest of these (kJ/mol) |
| --- | --- |
| COc1ccc(C/C(O)=C/c2ccco2)cc1 | 0.0 |
| COc1ccc(C/C(O)=C\c2ccco2)cc1 | 19.8 |

C8H15N3OS (±1 kJ/mol)

| isomer | enthalpy above the lowest of these (kJ/mol) |
| --- | --- |
| NC(=O)[C@]12CCSC[C@@H]1CNCN2 | 0.0 |
| NC(=O)[C@]12CCSC[C@H]1CNCN2 | 2.6 |

C12H14N4O2S2 (±4 kJ/mol)

| isomer | enthalpy above the lowest of these (kJ/mol) |
| --- | --- |
| CN(c1ccc(S(N)(=O)=O)cc1)[C@H]1Cc2scnc2N1 | 0.0 |
| O=S(=O)(Nc1cncs1)[C@H]1CCC[C@H]2c3[nH]cnc3[C@H]21 | 115.4 |
| CSc1cc(S)c(CNO)c(/C(C#N)=C/N)c1/C=N\O | 271.5 |

C9H18OSi (±2 kJ/mol)

| isomer | enthalpy above the lowest of these (kJ/mol) |
| --- | --- |
| C[Si](C)(C)[C@H]1CCC=C[C@H]1O | 0.0 |
| COC[C@H]1C=C([Si](C)(C)C)C1 | 152.8 |